**Conformers, calculated (gas phase, atoms numbered as in the SMILES, hydrogens last, ±0.4 kJ/mol)**

**O=C1NC(=O)[C@@H](C2CCC2)[C@@H]1F**

conformer: shape | energy above the lowest (kJ/mol)
1: C4-C6-C7-C8 64° | 0.00
2: C4-C6-C7-C8 -71° | 0.49
3: C4-C6-C7-C8 -78° | 2.86
4: C4-C6-C7-C8 171° | 5.02

**O=C1NC(=O)[C@@H](C2CCC2)[C@H]1F**

1: C4-C6-C7-C8 -175° | 0.00
2: C4-C6-C7-C8 -64° | 1.76
3: C4-C6-C7-C8 168° | 5.75
4: C4-C6-C7-C8 42° | 7.12